## Bond dissociation enthalpies, computed (isolated molecules, 298.15 K, from a machine-learned potential, ±1.8 kJ/mol)

### CC(C)C1=NCCO1

| bond | radicals formed | bond dissociation enthalpy (kJ/mol) |
| --- | --- | --- |
| C-C | methyl radical, [CH3] + C[CH]C1=NCCO1 | 335.3 |
| C-H | CC(C)C1=N[CH]CO1 + hydrogen atom, [H] | 366.9 |
| C-H | C[C](C)C1=NCCO1 + hydrogen atom, [H] | 368.0 |
| C-H | CC(C)C1=NC[CH]O1 + hydrogen atom, [H] | 397.7 |
| C-H | [CH2]C(C)C1=NCCO1 + hydrogen atom, [H] | 428.6 |
| C-C | isopropyl radical, C[CH]C + [C]1=NCCO1 | 447.7 |

### CC1=NCCO1

| bond | radicals formed | bond dissociation enthalpy (kJ/mol) |
| --- | --- | --- |
| C-H | CC1=N[CH]CO1 + hydrogen atom, [H] | 367.2 |
| C-H | [CH2]C1=NCCO1 + hydrogen atom, [H] | 396.6 |
| C-H | CC1=NC[CH]O1 + hydrogen atom, [H] | 398.1 |
| C-C | methyl radical, [CH3] + [C]1=NCCO1 | 458.6 |

### CCC1=NCCO1

| bond | radicals formed | bond dissociation enthalpy (kJ/mol) |
| --- | --- | --- |
| C-C | methyl radical, [CH3] + [CH2]C1=NCCO1 | 343.6 |
| C-H | CCC1=N[CH]CO1 + hydrogen atom, [H] | 366.6 |
| C-H | C[CH]C1=NCCO1 + hydrogen atom, [H] | 378.9 |
| C-H | CCC1=NC[CH]O1 + hydrogen atom, [H] | 397.7 |
| C-H | [CH2]CC1=NCCO1 + hydrogen atom, [H] | 424.5 |
| C-C | ethyl radical, [CH2]C + [C]1=NCCO1 | 451.8 |